Calculated reaction energies (gas phase, 298.15 K, ±3 kJ/mol)

reaction: type | ΔH (kJ/mol)
- CCc1cccc(S(=O)(=O)OC)c1 + nitric acid, O[N+](=O)[O-] = CCc1cccc(S(=O)(=O)OC)c1[N+](=O)[O-] + water, O: nitration of the aromatic ring with nitric acid | -88.5
- CCc1cccc(S(=O)(=O)OC)c1 + chlorine, ClCl = CCc1cccc(S(=O)(=O)OCCl)c1 + hydrogen chloride, Cl: chlorination of a saturated carbon | -108.1
- CCc1cccc(S(=O)(=O)OC)c1 + methane, C = ethane, CC + COS(=O)(=O)c1cccc(C)c1: exchange of groups with methane | 11.4
- CCc1cccc(S(=O)(=O)OC)c1 + nitric acid, O[N+](=O)[O-] = CCc1cc(S(=O)(=O)OC)ccc1[N+](=O)[O-] + water, O: nitration of the aromatic ring with nitric acid | -105.4
- CS(=O)CC(=O)C=C(O)CC(=O)O + hydrogen, [H][H] = CS(=O)CC(O)C=C(O)CC(=O)O: hydrogenation of the C=O bond | -44.7
- CS(=O)CC(=O)C=C(O)CC(=O)O + hydrogen bromide, Br = CS(=O)CC(=O)C(Br)C(O)CC(=O)O: addition of hydrogen bromide to the C=C bond | -9.9
- CS(=O)CC(=O)C=C(O)CC(=O)O + methanol, CO = COC(=O)CC(O)=CC(=O)CS(C)=O + water, O: esterification with methanol | -26.1
- CS(=O)CC(=O)C=C(O)CC(=O)O + methane, C = CCC(O)=CC(=O)CS(C)=O + formic acid, O=CO: exchange of groups with methane | 22.1
- COC(=O)C1CC(SC)OC1=O + hydrogen peroxide, OO = COC(=O)C1CC(S(C)=O)OC1=O + water, O: oxidation of the sulfur atom with hydrogen peroxide | -208.0
- COC(=O)C1CC(SC)OC1=O + methane, C = methyl formate, COC=O + CSC1CC(C)C(=O)O1: exchange of groups with methane | 26.3
- COC(=O)C1CC(SC)OC1=O + water, O = methanol, CO + CSC1CC(C(=O)O)C(=O)O1: hydrolysis of the C(=O)-O bond | 19.3
- COC(=O)C1CC(SC)OC1=O + chlorine, ClCl = COC(=O)C1(Cl)CC(SC)OC1=O + hydrogen chloride, Cl: chlorination of a saturated carbon | -92.9
- CCCC(N)C[N+](=O)[O-] + 3 hydrogen, [H][H] = CCCC(N)CN + 2 water, O: reduction of the nitro group with hydrogen | -433.2
- CCCC(N)C[N+](=O)[O-] + chlorine, ClCl = CCCC(N)C(Cl)[N+](=O)[O-] + hydrogen chloride, Cl: chlorination of a saturated carbon | -107.2
- CCCC(N)C[N+](=O)[O-] + methane, C = butane, CCCC + NCC[N+](=O)[O-]: exchange of groups with methane | 23.0
- CCCC(N)C[N+](=O)[O-] + chlorine, ClCl = NC(CCCCl)C[N+](=O)[O-] + hydrogen chloride, Cl: chlorination of a saturated carbon | -122.9
- C=CCOC(=O)C(O)[N+](=O)[O-] + chlorine, ClCl = C=CCOC(=O)C(O)(Cl)[N+](=O)[O-] + hydrogen chloride, Cl: chlorination of a saturated carbon | -100.4
- C=CCOC(=O)C(O)[N+](=O)[O-] + 1,3-butadiene, C=CC=C = O=C(OCC1CC=CCC1)C(O)[N+](=O)[O-]: Diels-Alder reaction with 1,3-butadiene | -174.7
- C=CCOC(=O)C(O)[N+](=O)[O-] + bromine, BrBr = O=C(OCC(Br)CBr)C(O)[N+](=O)[O-]: addition of bromine to the C=C bond | -119.1
- C=CCOC(=O)C(O)[N+](=O)[O-] + methane, C = C=CCOC(C)=O + O=[N+]([O-])CO: exchange of groups with methane | 0.7
- C=CCC#CNC(C)=O + water, O = CC(=O)NC#CCC(C)O: addition of water to the C=C bond | -57.2
- C=CCC#CNC(C)=O + hydrogen, [H][H] = C=CCC=CNC(C)=O: hydrogenation of the C#C bond to C=C | -196.9
- C=CCC#CNC(C)=O + hydrogen, [H][H] = CCCC#CNC(C)=O: hydrogenation of the C=C bond | -129.0
- C=CCC#CNC(C)=O + hydrogen chloride, Cl = CC(=O)NC#CCCCCl: addition of hydrogen chloride to the C=C bond | -67.0